Reaction enthalpies from bond strengths, computed (isolated molecules, 298.15 K, bond dissociation enthalpies in kJ/mol, ±2 kJ/mol)

OCC(Cc1ccco1)B(O)O + chlorine, ClCl → OCC(CCl)B(O)O + 2-chlorofuran, Clc1ccco1
Broken: C-C in OCC(Cc1ccco1)B(O)O 470.2, Cl-Cl in chlorine, ClCl 242.0
Formed: C-Cl in OCC(CCl)B(O)O 355.1, C-Cl in 2-chlorofuran, Clc1ccco1 423.1
ΔH = 712.2 - 778.2 = -66.0 kJ/mol

CC(CC[N+](=O)[O-])C(N)=O + bromine, BrBr → O=[N+]([O-])CBr + CC(CBr)C(N)=O
Broken: C-C in CC(CC[N+](=O)[O-])C(N)=O 391.8, Br-Br in bromine, BrBr 192.5
Formed: C-Br in O=[N+]([O-])CBr 265.3, C-Br in CC(CBr)C(N)=O 301.7
ΔH = 584.3 - 567.0 = 17.3 kJ/mol